Bond dissociation enthalpy by substituent (computed, isolated molecules, 298.15 K, machine-learned potential, ±2 kJ/mol)

substituent: molecule; product; bond dissociation enthalpy (kJ/mol)
aminomethyl: N#Cc1ccc(C(N)CCN)cc1; N#Cc1ccc(C([NH])CCN)cc1 + [H]; 422
4-aminophenyl: N#Cc1ccc(C(N)Cc2ccc(N)cc2)cc1; N#Cc1ccc(C([NH])Cc2ccc(N)cc2)cc1 + [H]; 424
H: CC(N)c1ccc(C#N)cc1; CC([NH])c1ccc(C#N)cc1 + [H]; 424
carboxymethyl: N#Cc1ccc(C(N)CCC(=O)O)cc1; N#Cc1ccc(C([NH])CCC(=O)O)cc1 + [H]; 425
phenyl: N#Cc1ccc(C(N)Cc2ccccc2)cc1; N#Cc1ccc(C([NH])Cc2ccccc2)cc1 + [H]; 426
chloro: N#Cc1ccc(C(N)CCl)cc1; N#Cc1ccc(C([NH])CCl)cc1 + [H]; 428

mercapto: O=C(OCS)C(O)Br; O=C(OCS)[C](O)Br + [H]; 369
methoxycarbonyl: COC(=O)COC(=O)C(O)Br; COC(=O)COC(=O)[C](O)Br + [H]; 370
hydroxy: O=C(OCO)C(O)Br; O=C(OCO)[C](O)Br + [H]; 376
vinyl: C=CCOC(=O)C(O)Br; C=CCOC(=O)[C](O)Br + [H]; 380
phenyl: O=C(OCc1ccccc1)C(O)Br; O=C(OCc1ccccc1)[C](O)Br + [H]; 381
ethyl: CCCOC(=O)C(O)Br; CCCOC(=O)[C](O)Br + [H]; 382
bromo: O=C(OCBr)C(O)Br; O=C(OCBr)[C](O)Br + [H]; 384
isopropyl: CC(C)COC(=O)C(O)Br; CC(C)COC(=O)[C](O)Br + [H]; 384